# Isomers, calculated (isolated molecules, 298.15 K)

## C8H10FNO (±2 kJ/mol)

isomer: ΔH relative to the lowest isomer listed (kJ/mol)
- CN(/C=C\F)Cc1ccco1: 166
- CN(C)c1cccc(F)c1O: 34
- N[C@H](F)COc1ccccc1: 0

## C8H11F2N3O2S (±3 kJ/mol)

- O=S(=O)(c1cnc(C(F)F)[nH]1)[C@H]1CCCN1: 55
- NCc1cccc(C(F)(F)S(N)(=O)=O)c1N: 0

## C20H24N2O2 (±1.4 kJ/mol)

- CCO[C@H]1CCC[C@@H](/N=C\c2cc(C(N)=O)c3ccccc3c2)C1: 20
- CCO[C@H]1CCC[C@H](/N=C\c2cc(C(N)=O)c3ccccc3c2)C1: 13
- CCO[C@H]1CCC[C@H](/N=C/c2cc(C(N)=O)c3ccccc3c2)C1: 4
- CCO[C@H]1CCC[C@@H](/N=C/c2cc(C(N)=O)c3ccccc3c2)C1: 0

## C8H15NO (±1.9 kJ/mol)

- C=CCN(C)/C=C/CCO: 153
- C=CC[C@H](C=O)CN(C)C: 130
- C1C[C@H]2CC[C@@H]2CNCO1: 120
- CO[C@]12CC[C@H]1CCNC2: 117
- CC[C@H]1CCC[C@@H](C=O)N1: 7
- NC(=O)CCCC1CCC1: 0